Vibrations (calculated, gas phase, harmonic):

CSc1cocc1C1CC1, C8H10OS:

Frequencies (harmonic, cm-1): 54, 67, 120, 146, 152, 172, 260, 294, 418, 439, 509, 611, 628, 682, 727, 771, 800, 816, 835, 884, 913, 936, 977, 995, 1052, 1061, 1076, 1083, 1121, 1136, 1188, 1204, 1219, 1240, 1280, 1344, 1352, 1433, 1472, 1473, 1493, 1514, 1562, 1639, 3051, 3142, 3147, 3150, 3154, 3165, 3232, 3246, 3281, 3285
Zero-point energy: 101.5 kcal/mol
Entropy at 298.15 K (vibrations below 60 cm^-1 counted as 60): 417.4 J/(mol K)
Rotational constants (GHz): 1.401, 1.087, 0.679

C[S@](=O)CCCF, C4H9FOS:

Frequencies (harmonic, cm-1): 56, 80, 128, 166, 212, 261, 302, 375, 384, 488, 702, 714, 781, 900, 917, 950, 967, 1053, 1100, 1107, 1118, 1193, 1239, 1295, 1321, 1334, 1395, 1426, 1450, 1459, 1476, 1489, 1524, 3038, 3043, 3051, 3059, 3096, 3115, 3121, 3149, 3160
Zero-point energy: 81.8 kcal/mol
Entropy at 298.15 K (vibrations below 60 cm^-1 counted as 60): 387.4 J/(mol K)
Rotational constants (GHz): 4.927, 0.982, 0.873

Cc1c([C@H](O)Cl)cnc(C(F)(F)F)c1Cl, C8H6Cl2F3NO:

Frequencies (harmonic, cm-1): 39, 51, 62, 96, 126, 147, 166, 198, 218, 265, 280, 324, 330, 341, 358, 423, 436, 462, 534, 536, 546, 580, 621, 638, 706, 738, 766, 795, 846, 939, 965, 1046, 1054, 1129, 1169, 1187, 1190, 1216, 1241, 1278, 1290, 1318, 1350, 1418, 1434, 1450, 1484, 1491, 1509, 1609, 1626, 3056, 3094, 3117, 3172, 3223, 3835
Zero-point energy: 85.1 kcal/mol
Entropy at 298.15 K (vibrations below 60 cm^-1 counted as 60): 503.1 J/(mol K)
Rotational constants (GHz): 0.882, 0.284, 0.237

c1ccc2cc(OCc3ncsn3)ccc2c1, C13H10N2OS:

Frequencies (harmonic, cm-1): 23, 32, 47, 100, 158, 182, 192, 266, 309, 360, 392, 410, 442, 480, 509, 517, 538, 550, 622, 635, 654, 684, 713, 758, 774, 784, 787, 825, 829, 853, 860, 878, 886, 913, 955, 966, 969, 980, 994, 1039, 1048, 1087, 1142, 1159, 1167, 1206, 1239, 1253, 1278, 1291, 1294, 1352, 1376, 1393, 1400, 1426, 1434, 1478, 1500, 1510, 1521, 1554, 1629, 1647, 1679, 3061, 3124, 3172, 3176, 3180, 3192, 3205, 3206, 3209, 3233
Zero-point energy: 128.2 kcal/mol
Entropy at 298.15 K (vibrations below 60 cm^-1 counted as 60): 479.2 J/(mol K)
Rotational constants (GHz): 0.793, 0.264, 0.221

C/C(CF)=N/O, C3H6FNO:

Frequencies (harmonic, cm-1): 83, 197, 232, 291, 294, 375, 487, 494, 616, 806, 952, 967, 1040, 1096, 1096, 1266, 1299, 1382, 1399, 1432, 1485, 1487, 1495, 1720, 3054, 3072, 3121, 3123, 3161, 3857
Zero-point energy: 59.2 kcal/mol
Entropy at 298.15 K (vibrations below 60 cm^-1 counted as 60): 337.6 J/(mol K)
Rotational constants (GHz): 5.628, 2.719, 1.876

S[C@@H]1C=C[C@H](Oc2ccccc2)C=C1, C12H12OS:

Frequencies (harmonic, cm-1): 43, 62, 91, 98, 173, 198, 269, 277, 287, 365, 414, 422, 490, 509, 522, 552, 571, 607, 625, 705, 715, 758, 762, 799, 807, 847, 903, 919, 934, 964, 980, 983, 998, 1001, 1002, 1016, 1023, 1024, 1043, 1092, 1124, 1171, 1181, 1181, 1212, 1227, 1238, 1312, 1344, 1352, 1363, 1380, 1419, 1440, 1484, 1527, 1633, 1642, 1683, 1724, 2684, 3048, 3070, 3167, 3168, 3184, 3186, 3189, 3192, 3203, 3210, 3214
Zero-point energy: 130.1 kcal/mol
Entropy at 298.15 K (vibrations below 60 cm^-1 counted as 60): 455.3 J/(mol K)
Rotational constants (GHz): 0.859, 0.619, 0.486